Reaction thermochemistry, calculated (gas phase, 298.15 K, machine-learned potential, ±3 kJ/mol)

{"reaction": "CN(CBr)C(=O)Cc1ccccc1 + chlorine (ClCl) → CN(C(=O)Cc1ccccc1)C(Cl)Br + hydrogen chloride (Cl)", "type": "chlorination of a saturated carbon", "heat_of_reaction_kj_per_mol": -103.2}
{"reaction": "CN(CBr)C(=O)Cc1ccccc1 + water (O) → CNCBr + carboxymethylbenzene (O=C(O)Cc1ccccc1)", "type": "hydrolysis of the C(=O)-N bond", "heat_of_reaction_kj_per_mol": 14.8}
{"reaction": "CN(CBr)C(=O)Cc1ccccc1 + nitric acid (O[N+](=O)[O-]) → CN(CBr)C(=O)Cc1ccccc1[N+](=O)[O-] + water (O)", "type": "nitration of the aromatic ring with nitric acid", "heat_of_reaction_kj_per_mol": -120.1}
{"reaction": "CN(CBr)C(=O)Cc1ccccc1 + ammonia (N) → CN(CN)C(=O)Cc1ccccc1 + hydrogen bromide (Br)", "type": "exchange of bromine for amino", "heat_of_reaction_kj_per_mol": 13.7}
{"reaction": "CN(CBr)C(=O)Cc1ccccc1 + methane (C) → CC(=O)N(C)CBr + toluene (Cc1ccccc1)", "type": "exchange of groups with methane", "heat_of_reaction_kj_per_mol": 10.8}
{"reaction": "CN(CBr)C(=O)Cc1ccccc1 + nitric acid (O[N+](=O)[O-]) → CN(CBr)C(=O)Cc1ccc([N+](=O)[O-])cc1 + water (O)", "type": "nitration of the aromatic ring with nitric acid", "heat_of_reaction_kj_per_mol": -125.4}
{"reaction": "CN(CBr)C(=O)Cc1ccccc1 + chlorine (ClCl) → CN(CBr)C(=O)Cc1ccccc1Cl + hydrogen chloride (Cl)", "type": "chlorination of the aromatic ring", "heat_of_reaction_kj_per_mol": -123.4}
{"reaction": "CN(CBr)C(=O)Cc1ccccc1 + hydrogen chloride (Cl) → CN(CCl)C(=O)Cc1ccccc1 + hydrogen bromide (Br)", "type": "exchange of bromine for chlorine", "heat_of_reaction_kj_per_mol": 10.8}
{"reaction": "NCc1c[nH]c(Cc2ccccc2)n1 + nitric acid (O[N+](=O)[O-]) → NCc1c[nH]c(Cc2cccc([N+](=O)[O-])c2)n1 + water (O)", "type": "nitration of the aromatic ring with nitric acid", "heat_of_reaction_kj_per_mol": -126.1}
{"reaction": "NCc1c[nH]c(Cc2ccccc2)n1 + methane (C) → methylamine (CN) + Cc1c[nH]c(Cc2ccccc2)n1", "type": "exchange of groups with methane", "heat_of_reaction_kj_per_mol": 19.1}
{"reaction": "NCc1c[nH]c(Cc2ccccc2)n1 + chlorine (ClCl) → NCc1nc(Cc2ccccc2)[nH]c1Cl + hydrogen chloride (Cl)", "type": "chlorination of the aromatic ring", "heat_of_reaction_kj_per_mol": -111.5}
{"reaction": "NCc1c[nH]c(Cc2ccccc2)n1 + chlorine (ClCl) → NC(Cl)c1c[nH]c(Cc2ccccc2)n1 + hydrogen chloride (Cl)", "type": "chlorination of a saturated carbon", "heat_of_reaction_kj_per_mol": -146.1}
{"reaction": "NCc1c[nH]c(Cc2ccccc2)n1 + methane (C) → toluene (Cc1ccccc1) + Cc1nc(CN)c[nH]1", "type": "exchange of groups with methane", "heat_of_reaction_kj_per_mol": 13.5}
{"reaction": "NCc1c[nH]c(Cc2ccccc2)n1 + nitric acid (O[N+](=O)[O-]) → NCc1c[nH]c(Cc2ccccc2[N+](=O)[O-])n1 + water (O)", "type": "nitration of the aromatic ring with nitric acid", "heat_of_reaction_kj_per_mol": -127.3}
{"reaction": "NCc1c[nH]c(Cc2ccccc2)n1 + chlorine (ClCl) → NCc1c[nH]c(Cc2ccccc2Cl)n1 + hydrogen chloride (Cl)", "type": "chlorination of the aromatic ring", "heat_of_reaction_kj_per_mol": -127.1}
{"reaction": "NCc1c[nH]c(Cc2ccccc2)n1 + chlorine (ClCl) → NCc1c[nH]c(C(Cl)c2ccccc2)n1 + hydrogen chloride (Cl)", "type": "chlorination of a saturated carbon", "heat_of_reaction_kj_per_mol": -113.9}